# Stool cut from gold, Au36, heated, 1.5 ps at each temperature, calculated

temperature (K)  bonds left from before heating  pieces  outcome
300              98%                             1       bends but holds
700              98%                             1       bends but holds
1100             90%                             1       bends but holds
1600             79%                             1       rearranges
2200             65%                             1       loses its order